# Computed reaction enthalpies from bond strengths (isolated molecules, 298.15 K, bond dissociation enthalpies in kJ/mol, ±2 kJ/mol)

NCc1nccc(C(N)=O)n1 + chloromethane, CCl → ethylamine, CCN + NC(=O)c1ccnc(Cl)n1
Broken: C-C in NCc1nccc(C(N)=O)n1 398.5, C-Cl in chloromethane, CCl 349.7
Formed: C-C in ethylamine, CCN 345.1, C-Cl in NC(=O)c1ccnc(Cl)n1 391.6
ΔH = 748.2 - 736.7 = 11.5 kJ/mol